**Computed torsional energies (isolated molecules, the rest relaxed at each angle, atoms numbered as in the SMILES, hydrogens last, ±0.1 kcal/mol)**

O=Cc1ccc(C(F)(F)F)cc1:

O1-C2-C3-C4 angle (degrees)	energy (kcal/mol)
0	0.0
60	5.0
120	4.9
180	0.0
240	4.9
300	5.0

C[SiH2]S:

C1-Si2-S3-H9 angle (degrees)	energy (kcal/mol)
0	1.1
60	0.0
120	0.9
180	0.2
240	0.9
300	0.0

C1=C[C@@H](Cc2ccccc2)CO1:

C3-C4-C5-C6 angle (degrees)	energy (kcal/mol)
0	1.0
60	0.2
120	1.5
180	1.0
240	0.2
300	1.5